Heats of reaction (calculated, isolated molecules, 298.15 K, ±1.9 kJ/mol):

reaction                                                                        type                                heat of reaction (kJ/mol)  ΔG (kJ/mol)
CC(Br)=[N+]=[N-] + chlorine, ClCl → [N-]=[N+]=C(Br)CCl + hydrogen chloride, Cl  chlorination of a saturated carbon  -114                       -110
CC(Br)=[N+]=[N-] + methane, C → ethane, CC + [N-]=[N+]=CBr                      exchange of groups with methane     22                         21